# Bond dissociation enthalpies (calculated, gas phase, 298.15 K, some bonds left out, ±1.9 kJ/mol)

## N#CC1CCCCO1

bond,radicals formed,bond dissociation enthalpy (kJ/mol)
C-C,[C]#N + [CH]1CCCCO1,481.9
C-H,N#C[C]1CCCCO1 + [H] (hydrogen atom),369.8
C-H,N#CC1[CH]CCCO1 + [H] (hydrogen atom),423.5
C-H,N#CC1C[CH]CCO1 + [H] (hydrogen atom),417.0
C-H,N#CC1CC[CH]CO1 + [H] (hydrogen atom),420.3
C-H,N#CC1CCC[CH]O1 + [H] (hydrogen atom),409.7

## NC1CCCC(Br)O1

bond,radicals formed,bond dissociation enthalpy (kJ/mol)
C-N,[NH2] (amino radical) + BrC1CCC[CH]O1,384.9
C-Br,NC1CCC[CH]O1 + [Br] (bromine atom),297.5
N-H,[NH]C1CCCC(Br)O1 + [H] (hydrogen atom),432.2
C-H,N[C]1CCCC(Br)O1 + [H] (hydrogen atom),399.4
C-H,NC1[CH]CCC(Br)O1 + [H] (hydrogen atom),420.9
C-H,NC1C[CH]CC(Br)O1 + [H] (hydrogen atom),417.0
C-H,NC1CCC[C](Br)O1 + [H] (hydrogen atom),408.9

## NC1CCCC(CO)O1

bond,radicals formed,bond dissociation enthalpy (kJ/mol)
C-N,[NH2] (amino radical) + OCC1CCC[CH]O1,379.1
C-C,NC1CCC[CH]O1 + [CH2]O,362.4
C-O,[CH2]C1CCCC(N)O1 + [OH] (hydroxyl radical),404.4
N-H,[NH]C1CCCC(CO)O1 + [H] (hydrogen atom),430.6
C-H,N[C]1CCCC(CO)O1 + [H] (hydrogen atom),395.3
C-H,NC1[CH]CCC(CO)O1 + [H] (hydrogen atom),421.8
C-H,NC1C[CH]CC(CO)O1 + [H] (hydrogen atom),414.1
C-H,NC1CC[CH]C(CO)O1 + [H] (hydrogen atom),421.3
C-H,NC1CCC[C](CO)O1 + [H] (hydrogen atom),402.4
C-H,NC1CCCC([CH]O)O1 + [H] (hydrogen atom),399.0
O-H,NC1CCCC(C[O])O1 + [H] (hydrogen atom),446.1

## NC1CCCC(Cl)O1

bond,radicals formed,bond dissociation enthalpy (kJ/mol)
C-N,[NH2] (amino radical) + ClC1CCC[CH]O1,384.4
C-Cl,NC1CCC[CH]O1 + [Cl] (chlorine atom),356.2
N-H,[NH]C1CCCC(Cl)O1 + [H] (hydrogen atom),431.8
C-H,N[C]1CCCC(Cl)O1 + [H] (hydrogen atom),399.5
C-H,NC1[CH]CCC(Cl)O1 + [H] (hydrogen atom),421.1
C-H,NC1C[CH]CC(Cl)O1 + [H] (hydrogen atom),416.8
C-H,NC1CCC[C](Cl)O1 + [H] (hydrogen atom),403.9